# Bond dissociation enthalpies (calculated, gas phase, 298.15 K, ±0.6 kcal/mol)

## COC(=O)c1cccc([N+](=O)[O-])c1

| bond | radicals formed | bond dissociation enthalpy (kcal/mol) |
| --- | --- | --- |
| C-N | COC(=O)c1c[c]ccc1 + O=[N+][O-] | 72.9 |
| C-O | [CH3] + [O]C(=O)c1cccc([N+](=O)[O-])c1 | 89.3 |
| C-H | [CH2]OC(=O)c1cccc([N+](=O)[O-])c1 + [H] | 99.6 |
| C-O | C[O] + O=[C]c1cccc([N+](=O)[O-])c1 | 101.8 |
| C-C | CO[C]=O + O=[N+]([O-])c1c[c]ccc1 | 107.7 |
| C-H | COC(=O)c1c[c]cc([N+](=O)[O-])c1 + [H] | 113.8 |
| C-H | COC(=O)c1[c]ccc([N+](=O)[O-])c1 + [H] | 114.7 |
| C-H | COC(=O)c1cc[c]c([N+](=O)[O-])c1 + [H] | 115.7 |
| C-H | COC(=O)c1[c]c([N+](=O)[O-])ccc1 + [H] | 116.6 |

## C#Cc1ccc2ccc(-c3ccccc3)cc2n1

| bond | radicals formed | bond dissociation enthalpy (kcal/mol) |
| --- | --- | --- |
| C-H | C#Cc1ccc2ccc(-c3c[c]ccc3)cc2n1 + [H] | 112.6 |
| C-H | C#Cc1c[c]c2ccc(-c3ccccc3)cc2n1 + [H] | 112.6 |
| C-H | C#Cc1ccc2c[c]c(-c3ccccc3)cc2n1 + [H] | 112.7 |
| C-H | C#Cc1ccc2ccc(-c3[c]cccc3)cc2n1 + [H] | 112.8 |
| C-H | C#Cc1ccc2[c]cc(-c3ccccc3)cc2n1 + [H] | 112.9 |
| C-H | C#Cc1ccc2ccc(-c3cc[c]cc3)cc2n1 + [H] | 113.0 |
| C-H | C#Cc1[c]cc2ccc(-c3ccccc3)cc2n1 + [H] | 114.0 |
| C-H | C#Cc1ccc2ccc(-c3ccccc3)[c]c2n1 + [H] | 115.0 |
| C-C | C#Cc1ccc2cc[c]cc2n1 + [c]1ccccc1 | 118.3 |
| C-C | [C]#C + [c]1ccc2ccc(-c3ccccc3)cc2n1 | 132.1 |
| C-H | [C]#Cc1ccc2ccc(-c3ccccc3)cc2n1 + [H] | 132.5 |

## CC(=O)OC1CC(F)CCC1=O

| bond | radicals formed | bond dissociation enthalpy (kcal/mol) |
| --- | --- | --- |
| C-O | CC([O])=O + O=C1[CH]CC(F)CC1 | 80.9 |
| C-H | CC(=O)O[C]1CC(F)CCC1=O + [H] | 90.3 |
| C-H | CC(=O)OC1CC(F)C[CH]C1=O + [H] | 93.6 |
| C-C | [CH3] + O=[C]OC1CC(F)CCC1=O | 95.8 |
| C-H | [CH2]C(=O)OC1CC(F)CCC1=O + [H] | 98.8 |
| C-H | CC(=O)OC1C[C](F)CCC1=O + [H] | 99.5 |
| C-H | CC(=O)OC1CC(F)[CH]CC1=O + [H] | 100.1 |
| C-H | CC(=O)OC1[CH]C(F)CCC1=O + [H] | 100.9 |
| C-O | C[C]=O + [O]C1CC(F)CCC1=O | 103.2 |
| C-F | CC(=O)OC1C[CH]CCC1=O + [F] | 114.6 |

## N#CCC(N)CCCl

| bond | radicals formed | bond dissociation enthalpy (kcal/mol) |
| --- | --- | --- |
| C-C | [CH2]C#N + N[CH]CCCl | 77.4 |
| C-C | N#CC[CH]N + [CH2]CCl | 83.6 |
| C-Cl | [CH2]CC(N)CC#N + [Cl] | 85.0 |
| C-N | N#CC[CH]CCCl + [NH2] | 88.4 |
| C-C | [CH2]C(N)CC#N + [CH2]Cl | 89.8 |
| C-H | N#CC[C](N)CCCl + [H] | 93.4 |
| C-H | N#C[CH]C(N)CCCl + [H] | 94.7 |
| C-H | N#CCC(N)C[CH]Cl + [H] | 97.7 |
| C-H | N#CCC(N)[CH]CCl + [H] | 99.7 |
| N-H | N#CCC([NH])CCCl + [H] | 102.9 |
| C-C | [C]#N + [CH2]C(N)CCCl | 122.2 |

## CC(=O)OCc1ccco1

| bond | radicals formed | bond dissociation enthalpy (kcal/mol) |
| --- | --- | --- |
| C-O | CC([O])=O + [CH2]c1ccco1 | 72.3 |
| C-H | CC(=O)O[CH]c1ccco1 + [H] | 86.3 |
| C-C | [CH3] + O=[C]OCc1ccco1 | 94.2 |
| C-H | [CH2]C(=O)OCc1ccco1 + [H] | 98.6 |
| C-O | C[C]=O + [O]Cc1ccco1 | 100.7 |
| C-C | [CH2]OC(C)=O + [c]1ccco1 | 110.4 |
| C-H | CC(=O)OCc1cc[c]o1 + [H] | 119.7 |
| C-H | CC(=O)OCc1c[c]co1 + [H] | 119.9 |
| C-H | CC(=O)OCc1[c]cco1 + [H] | 120.7 |

## CNCc1nnn(CC(N)=O)c1[Si](C)(C)C

| bond | radicals formed | bond dissociation enthalpy (kcal/mol) |
| --- | --- | --- |
| C-N | C[NH] + [CH2]c1nnn(CC(N)=O)c1[Si](C)(C)C | 74.0 |
| C-H | CN[CH]c1nnn(CC(N)=O)c1[Si](C)(C)C + [H] | 82.2 |
| C-N | [CH3] + C[Si](C)(C)c1c(C[NH])nnn1CC(N)=O | 82.9 |
| C-C | [CH2]n1nnc(CNC)c1[Si](C)(C)C + N[C]=O | 83.2 |
| C-N | CNCC1=C([Si](C)(C)C)[N]N=N1 + [CH2]C(N)=O | 90.5 |
| C-Si | CNCc1nnn(CC(N)=O)c1[Si](C)C + [CH3] | 91.7 |
| C-H | CNCc1nnn([CH]C(N)=O)c1[Si](C)(C)C + [H] | 92.2 |
| C-H | [CH2]NCc1nnn(CC(N)=O)c1[Si](C)(C)C + [H] | 93.0 |
| N-H | C[N]Cc1nnn(CC(N)=O)c1[Si](C)(C)C + [H] | 95.0 |
| C-H | [CH2][Si](C)(C)c1c(CNC)nnn1CC(N)=O + [H] | 100.7 |
| C-N | CNCc1nnn(C[C]=O)c1[Si](C)(C)C + [NH2] | 102.7 |
| C-C | [CH2]NC + C[Si](C)(C)c1[c]nnn1CC(N)=O | 103.3 |
| N-H | CNCc1nnn(CC([NH])=O)c1[Si](C)(C)C + [H] | 115.7 |
| C-Si | CNCc1[c]n(CC(N)=O)nn1 + C[Si](C)C | 117.9 |